Deprotonation enthalpies of O=C1OC([N+](=O)[O-])CC1c1ccccc1, computed (gas phase, 298.15 K, ±3 kJ/mol)

ion formed                          atom  deprotonation enthalpy (kJ/mol)
O=C1OC([N+](=O)[O-])C[C-]1c1ccccc1  C     1406.7
O=C1O[C-]([N+](=O)[O-])CC1c1ccccc1  C     1466.2